Enthalpies of isomers (computed, gas phase, 298.15 K)

**C16H20 (±3 kJ/mol)**

| isomer | ΔH relative to the lowest isomer listed (kJ/mol) |
| --- | --- |
| C=C[C@H]1CC[C@H](c2ccccc2)C[C@@H]1C=C | 0.0 |
| CC(C)(C)/C=C/C=C/C=C/c1ccccc1 | 9.8 |
| Cc1ccc([C@H]2CCC=C2C2CCC2)cc1 | 10.6 |
| CC#C[C@@H]1CC[C@H](c2ccc(C)cc2)CC1 | 21.6 |
| CC#C[C@@H]1CC[C@@H](Cc2ccccc2)CC1 | 27.6 |
| CC(C)/C=C/C=C/C=C/Cc1ccccc1 | 30.8 |
| C#CC[C@@H]1CC[C@@H](c2ccc(C)cc2)CC1 | 34.7 |
| C#CC[C@@H]1CC[C@@H](Cc2ccccc2)CC1 | 40.6 |
| C=C[C@H](C[C@@H](C=C)c1ccccc1)C(=C)C | 76.4 |
| C=CC[C@H](C=C)C[C@@H](C=C)c1ccccc1 | 93.5 |
| Cc1ccc(/C=C/[C@H]2C[C@@H]2C2CCC2)cc1 | 101.7 |
| C=C[C@@H](C[C@@H](C=C)C1CC1)c1ccccc1 | 111.5 |

**C11H17NO (±2 kJ/mol)**

| isomer | ΔH relative to the lowest isomer listed (kJ/mol) |
| --- | --- |
| CC(C)(C)C[C@H](O)c1ccncc1 | 0.0 |
| CC[C@H](N)Cc1ccc(OC)cc1 | 26.8 |
| COC[C@H](N)Cc1ccc(C)cc1 | 31.3 |
| CCC[C@H](N)c1ccc(OC)cc1 | 32.9 |
| C[N+](C)([O-])CCCc1ccccc1 | 226.6 |

**C7H10F2OS2 (±0.9 kJ/mol)**

| isomer | ΔH relative to the lowest isomer listed (kJ/mol) |
| --- | --- |
| C=C[C@H](S/C=C/[S@@](C)=O)C(F)F | 0.0 |
| C=C[C@H](S/C=C/[S@](C)=O)C(F)F | 0.3 |
| C=C[C@H](S/C=C\[S@@](C)=O)C(F)F | 10.3 |
| C=C[C@H](S/C=C\[S@](C)=O)C(F)F | 12.5 |

**C9H14O5S (±1 kJ/mol)**

| isomer | ΔH relative to the lowest isomer listed (kJ/mol) |
| --- | --- |
| C=C[C@H](OC/C=C/S(C)(=O)=O)OC(C)=O | 0.0 |
| C=C[C@H](OC/C=C\S(C)(=O)=O)OC(C)=O | 6.5 |